Isomers (calculated, isolated molecules, 298.15 K, from a machine-learned potential, ±0.2 kcal/mol)

**C8H12O**

isomer,ΔH relative to the lowest isomer listed (kcal/mol)
C=C/C=C/C(=O)C(C)C,0.0
C=C/C=C\C(=O)C(C)C,1.8

**C7H10O2**

isomer,ΔH relative to the lowest isomer listed (kcal/mol)
C=CCO/C=C/[C@@H]1CO1,0.0
C=CCO/C=C\[C@@H]1CO1,0.1

**C15H20N4OS**

isomer,ΔH relative to the lowest isomer listed (kcal/mol)
C#C/C(=N/c1ncns1)[C@@H]1CC[C@@H]2[C@H]1CCCN2CCO,0.0
C#C/C(=N/c1ncns1)[C@@H]1CC[C@H]2[C@@H]1CCCN2CCO,1.5
C#C/C(=N/c1ncns1)[C@@H]1CC[C@@H]2[C@@H]1CCCN2CCO,1.5
C#C/C(=N/c1ncns1)[C@@H]1CC[C@H]2[C@H]1CCCN2CCO,4.9

**C12H14N2O2S**

isomer,ΔH relative to the lowest isomer listed (kcal/mol)
O=C(O[C@@H]1CS[C@@H]2CC[C@@H]2C1)c1cnccn1,0.0
O=C(O[C@@H]1CS[C@H]2CC[C@H]2C1)c1cnccn1,0.2
O=C(O[C@@H]1CS[C@H]2CC[C@@H]2C1)c1cnccn1,4.5
O=C(O[C@@H]1CS[C@@H]2CC[C@H]2C1)c1cnccn1,4.9